# Isomers, calculated (isolated molecules, 298.15 K)

## C8H11ClO4 (±0.6 kcal/mol)

isomer: enthalpy above the lowest of these (kcal/mol)
C=C[C@H](CCl)OC(=O)CCC(=O)O: 0.0
C=C[C@H](CC(=O)O)OC(=O)CCCl: 1.5
C=C[C@H](CCl)OC(=O)COC(C)=O: 12.0
C=C[C@H](OC(=O)CCCl)C(=O)OC: 14.9

## C12H17NO2 (±0.7 kcal/mol)

CC(C)(C)CNC(=O)c1cccc(O)c1: 0.0
COc1ccc(/C=C/N(C)CCO)cc1: 50.2

## C10H18BN5O5 (±0.9 kcal/mol)

CC(C)OCCOCOB(OCCO)n1nnnc1C#N: 0.0
C[C@H](Oc1nncc(N(/C=N/O)OC(C)(C)C)n1)B(O)O: 31.8

## C8H10O2 (±0.2 kcal/mol)

C=C/C=C(/C(=O)O)C1CC1: 0.0
C=C/C=C(\C(=O)O)C1CC1: 0.8

## C9H11F3O (±0.2 kcal/mol)

C=CC[C@H]1CC[C@H](C(F)(F)F)C1=O: 0.0
C=CC[C@H]1CC[C@@H](C(F)(F)F)C1=O: 0.6

## C6H9NO4 (±0.2 kcal/mol)

NC(=O)[C@H]1C(=O)OC[C@@H]1CO: 0.0
NC(=O)[C@H]1C(=O)OC[C@H]1CO: 2.3

## C6H13NO2 (±0.19 kcal/mol)

C/N=C(/CO)CCOC: 0.0
C/N=C(\CO)CCOC: 0.9

## C15H21NO3 (±0.3 kcal/mol)

CCO[C@H]1OCC[C@H]2c3ccccc3[C@H](OC)N[C@@H]12: 0.0
CCO[C@H]1OCC[C@H]2c3ccccc3[C@@H](OC)N[C@H]12: 0.3
CCO[C@H]1OCC[C@H]2c3ccccc3[C@H](OC)N[C@H]12: 2.2
CCO[C@H]1OCC[C@H]2c3ccccc3[C@@H](OC)N[C@@H]12: 2.5